Enthalpies of homolysis of CCC1CCCCCC1SC (calculated, isolated molecules, 298.15 K, ±2 kJ/mol)

bond,radicals formed,enthalpy of homolysis (kJ/mol)
C-H,[CH2]CC1CCCCCC1SC + [H],421.4
C-H,C[CH]C1CCCCCC1SC + [H],412.8
C-H,CCC1CCC[CH]CC1SC + [H],409.1
C-H,CCC1C[CH]CCCC1SC + [H],408.3
C-H,CCC1CC[CH]CCC1SC + [H],406.3
C-H,CCC1[CH]CCCCC1SC + [H],401.9
C-H,CCC1CCCC[CH]C1SC + [H],397.9
C-H,CC[C]1CCCCCC1SC + [H],393.7
C-H,[CH2]SC1CCCCCC1CC + [H],392.0
C-H,CCC1CCCCC[C]1SC + [H],374.0
C-C,[CH3] + [CH2]C1CCCCCC1SC,373.5
C-C,[CH2]C + CSC1[CH]CCCCC1,350.7
C-S,CCC1CCCCCC1[S] + [CH3],307.5
C-S,CCC1[CH]CCCCC1 + C[S],291.7